# Calculated geometry (isolated molecules, Å, at the energy minimum)

20
C8H12
H -1.8825 2.0467 -0.5837
H -0.5273 0.0669 -1.3175
H -2.0117 -3.4235 -0.5747
H -1.2018 3.1747 0.6727
H 2.3804 -0.0223 -0.3936
C 1.4553 -0.5076 -0.7127
H 1.6777 -1.0450 -1.6357
H 0.8791 -1.0045 1.3099
H 0.7326 1.1807 -1.8148
C -1.2043 2.1836 0.2460
H -1.5265 0.1028 0.9572
C -0.9917 1.0168 1.1712
C -0.1468 -2.2738 0.0099
H -0.8466 1.2268 2.2202
H 0.9448 1.9249 0.6376
C 0.0882 1.4216 0.2052
C -1.1404 -2.8802 -0.3058
C 1.0546 -1.5201 0.3653
C 0.3942 0.5532 -0.9869
H 1.8728 -2.2219 0.5301
SMILES: C#CCCCC1CC1

26
C8H16N2
C 0.5687 -1.4565 -0.5542
C 1.7481 -0.5830 1.4661
C -1.2732 0.6864 -1.8572
C -1.0564 1.9007 -0.9607
H -2.5711 -0.4066 -0.7508
C -0.0227 1.5746 0.1119
H -1.2208 -1.6224 0.5741
H -0.3591 0.4847 -2.4197
H 1.0704 -0.7523 -1.2222
C 1.5035 -1.8055 0.5988
H -2.0555 0.8801 -2.5908
H -2.0051 2.1684 -0.4851
H 2.3092 0.1622 0.8838
H -1.4008 0.5832 1.3977
H 0.3237 -2.3368 -1.1483
H 0.9457 1.4034 -0.3633
N -1.6379 -0.5246 -1.1257
H 2.3589 -0.8442 2.3298
H 0.1053 2.4145 0.7993
H -0.7406 2.7597 -1.5562
C -0.4539 0.3377 0.9050
H 1.0512 -2.5853 1.2151
H 0.6203 0.6851 2.6008
C -0.7286 -0.8535 -0.0258
N 0.4687 -0.0817 1.9585
H 2.4518 -2.1883 0.2191
SMILES: C1CN[C@H]2CCCN[C@H]2C1

32
C14H16F2
H -0.7928 0.5492 -1.8651
H -1.8689 2.5182 3.1367
C -0.7392 1.4674 -1.2841
H 0.6018 -2.9565 -3.7100
F -0.2022 2.4261 -2.0901
H -1.7575 -0.8739 -0.2902
H 0.8166 3.4251 0.1039
H 1.7365 -1.6636 0.9186
H -0.0317 3.9344 2.2798
C 0.0951 1.3365 -0.0249
H 0.4363 0.0466 1.6117
C 0.1964 -1.6880 -0.5813
C -0.4143 0.2685 0.9585
H 3.4320 -2.7266 -0.5070
C 2.1325 -2.9092 -2.2065
H -1.8916 0.0251 2.5027
C -1.5264 0.8189 1.8482
H 2.8790 -3.3776 -2.8316
C 0.2614 2.6726 0.6476
C 0.8554 -2.6719 -2.6985
C -0.8486 -1.0412 0.2930
H -1.1265 -1.7360 1.0901
C -1.0282 1.9940 2.6794
C 2.4425 -2.5415 -0.9006
H -1.0970 -1.8896 -2.2785
F -2.0148 1.8588 -1.0096
H 1.0736 1.0138 -0.3959
C -0.2255 2.9563 1.8562
C -0.1014 -2.0659 -1.8896
C 1.4827 -1.9383 -0.0972
H -0.4118 1.6316 3.5086
H -2.3633 1.1369 1.2257
SMILES: FC(F)[C@H]1C=CCC[C@H]1Cc1ccccc1

27
C11H13NOS
C 2.9780 3.4677 2.1129
C 0.8967 -0.5806 -0.3558
H -3.5684 0.0384 -0.3711
H 2.9358 -1.2281 -0.6645
C -2.5121 -3.1416 -0.6680
H -2.2642 -3.2675 -1.7289
H -3.5864 -0.9039 -1.8750
H 2.0448 3.3202 2.6506
H 3.4195 4.4169 2.4093
H 0.2271 -2.7004 -0.7781
O -1.2248 0.1678 -0.0383
C -1.2557 -1.1712 -0.3119
S 2.6755 3.5644 0.3328
C 2.7969 0.8707 -0.2254
H -1.7985 -3.7056 -0.0714
N -2.4954 -1.7512 -0.2629
H -0.0697 2.6383 0.3565
H -3.5062 -3.5432 -0.4895
H 3.6705 2.6609 2.3390
C 0.5815 1.8030 0.1441
C 2.2786 -0.4006 -0.4368
C 0.0975 0.5295 -0.0673
C -0.0105 -1.6839 -0.5253
C 1.9669 1.9636 0.0678
H 3.8629 1.0379 -0.2908
C -3.6056 -0.9647 -0.7809
H -4.5347 -1.4369 -0.4712
SMILES: CSc1ccc2cc(N(C)C)oc2c1

17
C5H6F2N2O2
F 3.8188 0.1831 1.4521
H -0.9103 -1.1178 -1.6062
F 3.1241 -1.1634 -0.1233
O -3.4346 -1.4685 -1.2773
N -0.6719 0.3478 -0.1441
C 1.6016 0.3829 0.7466
C 0.7027 0.4867 -0.4591
N -3.3387 0.1116 0.3628
C 3.0269 0.1049 0.3515
C -1.3406 -0.4887 -0.8281
H -2.7506 0.7605 0.8525
C -2.8160 -0.6669 -0.6047
H -4.3229 0.0660 0.5459
H 1.2523 -0.3960 1.4230
H 1.5532 1.3311 1.2837
O 1.0928 0.7464 -1.5686
H 3.4134 0.7803 -0.4068
SMILES: NC(=O)/C=N/C(=O)CC(F)F

26
C12H13N
H 2.3940 0.8880 1.2546
C -1.4736 1.0221 -3.4430
C 0.4590 0.0276 0.9186
H -1.3728 1.4146 -4.4446
C 0.8221 -0.8579 -1.4159
H 0.5573 -0.8792 4.6933
H -1.4070 -1.4871 3.3158
C 0.4632 0.3691 -0.5534
H -1.0713 1.8446 -0.3435
C 1.5604 0.3641 1.7056
N -1.1085 -2.6274 -1.4262
H -1.4734 -0.9242 0.9307
C -0.6100 -0.6425 1.5170
H 1.7371 -1.3191 -1.0461
C 0.5315 -0.6260 3.6431
C -0.7641 1.5164 -2.4292
C 1.6005 0.0416 3.0576
H -2.1768 0.2134 -3.2909
H 0.9868 -0.5498 -2.4485
C -0.2395 -1.8645 -1.4220
H -1.6661 0.3008 -0.9374
H 2.4627 0.3133 3.6502
C -0.5720 -0.9663 2.8688
H 1.2710 1.0873 -0.7175
H -0.0629 2.3241 -2.6168
C -0.8474 1.0173 -1.0202
SMILES: C=CC[C@H](CC#N)c1ccccc1